Calculated bond dissociation enthalpy by substituent (isolated molecules, 298.15 K, ±0.4 kcal/mol)

{"substituent": "benzyl", "molecule": "Oc1cccc(Cc2ccccc2)n1", "product": "Oc1c[c]cc(Cc2ccccc2)n1 + [H]", "bond_dissociation_enthalpy_kcal_per_mol": 112.4}
{"substituent": "acetamido", "molecule": "CC(=O)Nc1cccc(O)n1", "product": "CC(=O)Nc1c[c]cc(O)n1 + [H]", "bond_dissociation_enthalpy_kcal_per_mol": 112.8}
{"substituent": "hydroxy", "molecule": "Oc1cccc(O)n1", "product": "Oc1c[c]cc(O)n1 + [H]", "bond_dissociation_enthalpy_kcal_per_mol": 112.9}
{"substituent": "carboxy", "molecule": "O=C(O)c1cccc(O)n1", "product": "O=C(O)c1c[c]cc(O)n1 + [H]", "bond_dissociation_enthalpy_kcal_per_mol": 113.2}
{"substituent": "cyano", "molecule": "N#Cc1cccc(O)n1", "product": "N#Cc1c[c]cc(O)n1 + [H]", "bond_dissociation_enthalpy_kcal_per_mol": 113.4}

{"substituent": "H", "molecule": "CC(F)Cl", "product": "C[C](F)Cl + [H]", "bond_dissociation_enthalpy_kcal_per_mol": 98.1}
{"substituent": "mercapto", "molecule": "FC(Cl)CS", "product": "F[C](Cl)CS + [H]", "bond_dissociation_enthalpy_kcal_per_mol": 98.2}
{"substituent": "amino", "molecule": "NCC(F)Cl", "product": "NC[C](F)Cl + [H]", "bond_dissociation_enthalpy_kcal_per_mol": 98.6}
{"substituent": "carboxy", "molecule": "O=C(O)CC(F)Cl", "product": "O=C(O)C[C](F)Cl + [H]", "bond_dissociation_enthalpy_kcal_per_mol": 99.4}
{"substituent": "fluoro", "molecule": "FCC(F)Cl", "product": "FC[C](F)Cl + [H]", "bond_dissociation_enthalpy_kcal_per_mol": 99.7}

{"substituent": "trifluoromethyl", "molecule": "O=NC(Br)CC(F)(F)F", "product": "[N]=O + FC(F)(F)C[CH]Br", "bond_dissociation_enthalpy_kcal_per_mol": 35.1}
{"substituent": "4-cyanophenyl", "molecule": "N#Cc1ccc(CC(Br)N=O)cc1", "product": "N#Cc1ccc(C[CH]Br)cc1 + [N]=O", "bond_dissociation_enthalpy_kcal_per_mol": 37.1}
{"substituent": "allyl", "molecule": "C=CCCC(Br)N=O", "product": "C=CCC[CH]Br + [N]=O", "bond_dissociation_enthalpy_kcal_per_mol": 37.3}
{"substituent": "vinyl", "molecule": "C=CCC(Br)N=O", "product": "C=CC[CH]Br + [N]=O", "bond_dissociation_enthalpy_kcal_per_mol": 37.3}
{"substituent": "4-methoxyphenyl", "molecule": "COc1ccc(CC(Br)N=O)cc1", "product": "COc1ccc(C[CH]Br)cc1 + [N]=O", "bond_dissociation_enthalpy_kcal_per_mol": 37.6}